One bond to hydrogen stretched or pressed: calculated positions (Å) and forces (eV/Å, ±0.009); atoms in the order of the SMILES, hydrogens last

molecule	bond	relaxed length (Å)	length (Å)	force on H, away from its neighbour (eV/Å)	energy above the relaxed shape (eV)
C=C[C@@H](N)C[C@H](C=C)N(C)C	N4–H16	1.013	1.214	-4.711	0.590
CC[C@@](O)(CC(N)=O)OC	C1–H12	1.088	0.958	6.439	0.370
O=C(O)/C=C/[C@@H](O)[C@@H]1CO1	C5–H13	1.085	0.956	6.547	0.373
CC(=O)O[SiH2]OCP(C)C	Si5–H14	1.470	1.352	2.909	0.158
CC(C)C#CCF	C2–H11	1.092	1.420	-4.238	0.952
C[S@@](=O)CC(=O)C[C@H](O)C=O	O9–H20	0.970	1.261	-4.598	0.984
C=C[C@@H]1C[C@H]1/C=C/C(F)F	C4–H15	1.079	0.993	3.891	0.154
C=CCS/C=C/[SiH3]	C1–H9	1.082	1.298	-4.145	0.548

C=C[C@@H](N)C[C@H](C=C)N(C)C

atom	x (Å)	y (Å)	z (Å)	Fx (eV/Å)	Fy (eV/Å)	Fz (eV/Å)
C1	2.252	3.244	-1.340	-0.040	-0.023	-0.005
C2	2.177	1.916	-1.261	-0.001	0.018	0.029
C3	0.898	1.153	-1.091	-0.058	0.261	-0.176
N4	0.792	0.182	-2.181	0.268	1.914	-3.823
C5	0.897	0.429	0.255	-0.023	-0.076	-0.011
C6	-0.463	-0.116	0.698	0.012	-0.020	0.008
C7	-0.373	-0.631	2.111	-0.026	0.015	0.002
C8	-1.170	-0.229	3.101	0.020	-0.012	0.002
N9	-1.020	-1.098	-0.252	0.015	0.027	0.010
C10	-2.429	-1.340	0.006	0.000	-0.006	-0.007
C11	-0.295	-2.360	-0.287	0.025	-0.010	-0.013
H12	3.199	3.751	-1.452	0.015	0.007	-0.008
H13	1.361	3.858	-1.293	0.017	-0.011	0.004
H14	3.075	1.311	-1.323	0.003	-0.002	-0.003
H15	0.071	1.879	-1.083	0.013	-0.007	0.026
H16	0.761	0.762	-3.247	-0.070	-2.174	4.184
H17	-0.076	-0.329	-2.069	-0.161	0.107	-0.192
H18	1.218	1.134	1.025	0.000	0.000	-0.031
H19	1.644	-0.369	0.225	0.010	-0.012	0.010
H20	-1.168	0.721	0.695	-0.002	0.004	-0.003
H21	0.393	-1.372	2.315	0.003	0.000	-0.002
H22	-1.940	0.513	2.931	-0.002	-0.001	-0.001
H23	-1.071	-0.621	4.104	-0.001	0.004	-0.010
H24	-2.611	-1.813	0.981	-0.002	0.002	-0.005
H25	-2.975	-0.397	-0.024	0.001	-0.003	-0.001
H26	-2.825	-1.993	-0.771	0.001	0.008	0.004
H27	-0.384	-2.934	0.645	-0.004	0.001	0.010
H28	0.757	-2.186	-0.500	-0.010	-0.004	0.005
H29	-0.700	-2.970	-1.093	-0.004	-0.004	-0.003

CC[C@@](O)(CC(N)=O)OC

atom	x (Å)	y (Å)	z (Å)	Fx (eV/Å)	Fy (eV/Å)	Fz (eV/Å)
C1	-0.433	-2.344	1.209	-3.741	-1.397	-4.641
C2	-1.098	-1.083	0.678	-0.090	-0.014	-0.083
C3	-0.119	0.020	0.300	0.005	-0.018	-0.022
O4	0.510	0.439	1.471	0.002	-0.014	0.016
C5	0.903	-0.433	-0.746	-0.025	-0.002	-0.023
C6	1.810	0.722	-1.100	0.003	0.022	0.012
N7	1.894	1.051	-2.409	0.006	0.003	0.001
O8	2.461	1.305	-0.243	-0.002	-0.006	-0.006
O9	-0.786	1.095	-0.352	0.017	-0.006	0.004
C10	-1.737	1.785	0.439	-0.018	0.000	0.014
H11	0.144	-2.855	0.438	-0.078	-0.018	-0.065
H12	0.156	-2.132	1.934	3.948	1.443	4.878
H13	-1.182	-3.046	1.572	-0.050	-0.011	-0.084
H14	-1.713	-1.303	-0.196	-0.004	0.021	0.012
H15	-1.755	-0.676	1.448	0.007	-0.005	-0.012
H16	1.310	0.921	1.203	0.003	0.001	0.002
H17	0.380	-0.821	-1.619	0.012	0.009	0.014
H18	1.522	-1.221	-0.323	0.006	-0.007	-0.003
H19	2.399	1.889	-2.638	-0.002	-0.005	-0.001
H20	1.203	0.721	-3.055	-0.005	-0.005	-0.001
H21	-2.653	1.204	0.564	0.003	0.003	-0.006
H22	-1.327	2.030	1.418	0.003	-0.005	0.004
H23	-1.971	2.701	-0.094	-0.005	0.011	-0.010

O=C(O)/C=C/[C@@H](O)[C@@H]1CO1

atom	x (Å)	y (Å)	z (Å)	Fx (eV/Å)	Fy (eV/Å)	Fz (eV/Å)
O1	0.149	-1.474	3.070	0.001	0.000	-0.020
C2	-0.450	-0.475	2.759	-0.014	0.002	-0.003
O3	-0.948	0.385	3.672	0.005	0.001	-0.014
C4	-0.736	-0.025	1.383	-0.096	0.167	-0.012
C5	-0.325	-0.763	0.354	-3.068	5.337	-1.167
C6	-0.538	-0.400	-1.077	-0.036	0.084	0.045
O7	-1.260	0.801	-1.170	0.004	0.016	-0.038
C8	0.799	-0.284	-1.785	-0.031	-0.004	0.023
C9	1.523	0.979	-1.808	0.021	0.024	0.006
O10	0.767	0.535	-2.952	0.000	-0.001	-0.023
H11	-0.718	0.020	4.536	0.000	-0.005	0.009
H12	-1.280	0.897	1.243	0.012	-0.008	0.026
H13	0.144	-1.577	0.530	3.215	-5.582	1.171
H14	-1.093	-1.215	-1.559	-0.008	-0.012	-0.011
H15	-1.146	1.111	-2.076	-0.010	-0.006	0.012
H16	1.350	-1.211	-1.897	0.009	-0.003	-0.003
H17	1.102	1.832	-1.294	0.000	-0.012	-0.007
H18	2.594	0.973	-1.953	-0.002	0.002	0.002

CC(=O)O[SiH2]OCP(C)C

atom	x (Å)	y (Å)	z (Å)	Fx (eV/Å)	Fy (eV/Å)	Fz (eV/Å)
C1	4.232	0.251	-0.956	0.012	-0.013	-0.008
C2	2.851	-0.269	-0.712	-0.042	0.003	-0.012
O3	2.506	-0.913	0.249	0.005	0.006	-0.025
O4	1.986	0.064	-1.689	0.074	0.023	0.033
Si5	0.405	-0.487	-1.564	-0.041	2.792	-0.152
O6	-0.403	0.154	-0.317	-0.036	0.050	0.048
C7	-0.473	-0.407	0.995	-0.005	0.021	-0.033
P8	-2.118	-0.173	1.794	-0.005	-0.009	0.006
C9	-2.328	1.628	1.521	-0.001	0.014	0.015
C10	-3.192	-0.811	0.450	-0.007	-0.016	0.023
H11	4.585	-0.097	-1.924	0.000	0.000	0.004
H12	4.203	1.339	-0.990	-0.002	-0.001	0.002
H13	4.895	-0.083	-0.167	-0.004	0.009	-0.002
H14	0.417	-1.837	-1.498	0.034	-2.905	0.142
H15	-0.207	0.029	-2.789	-0.004	0.035	-0.015
H16	-0.257	-1.477	0.966	0.012	-0.019	0.007
H17	0.288	0.059	1.622	0.002	0.001	0.005
H18	-3.344	1.911	1.794	0.003	0.000	-0.009
H19	-1.643	2.177	2.167	0.001	-0.004	-0.005
H20	-2.141	1.901	0.484	-0.001	-0.001	-0.003
H21	-4.233	-0.614	0.704	0.006	-0.003	-0.002
H22	-2.963	-0.339	-0.504	0.001	0.005	-0.020
H23	-3.067	-1.890	0.361	-0.001	0.010	-0.002

CC(C)C#CCF

atom	x (Å)	y (Å)	z (Å)	Fx (eV/Å)	Fy (eV/Å)	Fz (eV/Å)
C1	0.093	-1.660	-1.136	0.375	0.055	-0.067
C2	0.740	-0.806	-0.045	3.171	0.377	-0.660
C3	0.582	-1.453	1.330	0.353	0.044	-0.072
C4	0.164	0.541	-0.051	0.379	-0.205	-0.049
C5	-0.345	1.636	-0.061	-0.026	0.030	-0.012
C6	-0.951	2.961	-0.073	-0.032	-0.021	-0.013
F7	-1.678	3.160	-1.237	0.011	-0.001	0.017
H8	-0.975	-1.763	-0.949	-0.031	0.038	0.076
H9	0.224	-1.209	-2.117	-0.009	-0.009	0.013
H10	0.540	-2.653	-1.146	-0.007	0.003	-0.002
H11	2.126	-0.685	-0.330	-4.139	-0.339	0.848
H12	1.052	-0.850	2.105	-0.021	-0.020	-0.020
H13	1.041	-2.442	1.332	-0.013	0.017	0.003
H14	-0.474	-1.563	1.575	-0.032	0.033	-0.064
H15	-0.188	3.736	-0.026	0.010	-0.005	0.005
H16	-1.635	3.081	0.765	0.011	0.003	-0.002

C[S@@](=O)CC(=O)C[C@H](O)C=O

atom	x (Å)	y (Å)	z (Å)	Fx (eV/Å)	Fy (eV/Å)	Fz (eV/Å)
C1	1.813	-1.868	1.261	-0.050	-0.007	0.029
S2	0.416	-1.948	0.149	0.423	0.040	-0.213
O3	-0.753	-1.416	0.914	-0.380	0.193	0.448
C4	0.902	-0.656	-1.029	-0.072	-0.094	-0.005
C5	0.980	0.722	-0.390	-0.051	0.190	0.074
O6	1.943	1.006	0.290	0.012	-0.073	-0.018
C7	-0.123	1.715	-0.655	0.013	-0.009	-0.054
C8	-1.469	1.400	0.014	0.091	-0.312	0.442
O9	-1.383	1.194	1.398	1.404	-4.232	0.739
C10	-2.247	0.290	-0.671	0.009	0.159	-0.025
O11	-2.085	-0.033	-1.824	0.011	-0.116	-0.111
H12	2.713	-2.159	0.722	-0.007	-0.002	-0.015
H13	1.597	-2.586	2.048	0.006	-0.018	0.012
H14	1.911	-0.863	1.661	0.003	0.003	-0.021
H15	1.885	-0.941	-1.406	-0.008	-0.013	0.017
H16	0.160	-0.702	-1.823	0.002	0.002	0.005
H17	-0.293	1.772	-1.732	0.024	0.005	-0.052
H18	0.228	2.676	-0.287	-0.007	-0.032	0.000
H19	-2.093	2.291	-0.122	-0.042	0.061	-0.036
H20	-0.997	0.005	1.561	-1.384	4.255	-1.245
H21	-3.020	-0.176	-0.041	0.004	0.002	0.029

C=C[C@@H]1C[C@H]1/C=C/C(F)F

atom	x (Å)	y (Å)	z (Å)	Fx (eV/Å)	Fy (eV/Å)	Fz (eV/Å)
C1	2.081	-2.490	-1.596	-0.016	0.021	0.016
C2	0.946	-2.304	-0.922	0.010	-0.017	0.000
C3	0.239	-1.015	-0.769	-0.055	0.014	0.012
C4	0.903	0.298	-1.052	-3.585	0.025	1.051
C5	0.618	-0.077	0.372	-0.038	-0.014	0.014
C6	-0.448	0.572	1.158	0.016	0.002	-0.007
C7	-1.146	1.647	0.792	-0.009	0.015	-0.016
C8	-2.238	2.186	1.638	0.015	0.017	0.015
F9	-1.999	3.492	1.946	-0.001	-0.013	0.000
F10	-3.420	2.169	0.959	-0.016	-0.005	-0.009
H11	2.546	-3.463	-1.641	0.009	-0.005	-0.002
H12	2.568	-1.682	-2.123	0.001	0.009	-0.004
H13	0.487	-3.153	-0.425	0.002	0.007	-0.007
H14	-0.827	-1.048	-0.960	0.003	0.001	0.012
H15	1.855	0.289	-1.336	3.733	-0.055	-1.098
H16	0.303	1.068	-1.510	-0.065	0.005	0.022
H17	1.470	-0.415	0.948	-0.003	0.007	-0.017
H18	-0.688	0.103	2.107	-0.004	-0.011	0.016
H19	-0.955	2.182	-0.129	-0.001	-0.006	0.006
H20	-2.375	1.638	2.569	0.002	0.001	-0.005

C=CCS/C=C/[SiH3]

atom	x (Å)	y (Å)	z (Å)	Fx (eV/Å)	Fy (eV/Å)	Fz (eV/Å)
C1	0.907	1.833	-1.782	-3.331	1.500	0.425
C2	1.662	1.559	-0.719	-0.297	0.129	0.097
C3	1.225	1.801	0.686	0.021	-0.020	0.033
S4	1.108	0.264	1.649	0.018	0.011	0.008
C5	-0.195	-0.527	0.800	-0.021	-0.026	-0.015
C6	-0.631	-1.766	1.076	0.005	0.008	-0.006
Si7	-2.040	-2.510	0.140	0.008	0.014	0.008
H8	1.253	1.629	-2.784	-0.178	0.081	-0.052
H9	-0.271	2.363	-1.650	3.762	-1.691	-0.416
H10	2.638	1.106	-0.846	0.001	0.000	-0.062
H11	0.267	2.317	0.719	0.006	0.003	-0.025
H12	1.954	2.401	1.231	0.010	-0.001	0.003
H13	-0.648	0.065	0.011	0.007	0.000	0.003
H14	-0.133	-2.324	1.863	-0.008	0.003	-0.001
H15	-3.154	-2.870	1.041	-0.003	-0.003	0.002
H16	-1.627	-3.738	-0.570	0.003	-0.008	0.002
H17	-2.512	-1.516	-0.844	0.000	0.001	-0.003